Tautomers (computed, gas phase, 298.15 K, ±0.014 eV)

tautomer A	tautomer B	ΔH (A to B) (eV)	ΔG (A to B) (eV)	B at equilibrium (%)
O=C1CC1B(O)O	OB(O)C1C=C1O	1.073	1.063	<1
O=C1CC1B(O)O	OB(O)C1=C(O)C1	0.770	0.748	<1
O=C1CC1Br	OC1=CC1Br	0.618	0.614	<1
O=C1CC1Br	OC1=C(Br)C1	0.948	0.930	<1
O=C1CC1C(F)(F)F	OC1=C(C(F)(F)F)C1	0.993	0.964	<1
O=C1CC1C(F)(F)F	OC1=CC1C(F)(F)F	0.778	0.767	<1
O=C1CC1C1CC1	OC1=C(C2CC2)C1	0.884	0.852	<1
O=C1CC1C1CC1	OC1=CC1C1CC1	0.969	0.952	<1
O=C1CC1C1CCC1	OC1=CC1C1CCC1	0.968	0.952	<1
O=C1CC1C1CCC1	OC1=C(C2CCC2)C1	0.917	0.882	<1
O=C1CC1Cl	OC1=CC1Cl	0.567	0.561	<1
O=C1CC1Cl	OC1=C(Cl)C1	0.937	0.921	<1
O=C1CC1O	OC1=C(O)C1	0.929	0.882	<1
O=C1CC1O	OC1=CC1O	0.576	0.581	<1
O=C1CC1[N+](=O)[O-]	[O-][N+](O)=c1cc1O	1.737	1.703	<1
O=C1CC1[N+](=O)[O-]	O=[N+]([O-])C1=C(O)C1	1.050	1.026	<1
O=C1CC1[N+](=O)[O-]	O=[N+]([O-])C1C=C1O	0.527	0.516	<1
O=C1CC1[N+](=O)[O-]	O=C1CC1=[N+]([O-])O	0.921	0.891	<1